## Conformers of CC[C@@H](F)C[Si](C)(C)C (calculated, gas phase, atoms numbered as in the SMILES, hydrogens last, ±0.4 kJ/mol)

{"conformer": "1", "shape": "C1-C2-C3-F4 60°; C2-C3-C5-Si6 -170°; C3-C5-Si6-C7 78°", "delta_e_kj_per_mol": 0.0}
{"conformer": "2", "shape": "C1-C2-C3-F4 174°; C2-C3-C5-Si6 -168°; C3-C5-Si6-C7 -162°", "delta_e_kj_per_mol": 1.2}
{"conformer": "3", "shape": "C1-C2-C3-F4 -67°; C2-C3-C5-Si6 64°; C3-C5-Si6-C7 43°", "delta_e_kj_per_mol": 2.6}
{"conformer": "4", "shape": "C1-C2-C3-F4 62°; C2-C3-C5-Si6 81°; C3-C5-Si6-C7 62°", "delta_e_kj_per_mol": 3.4}
{"conformer": "5", "shape": "C1-C2-C3-F4 177°; C2-C3-C5-Si6 -57°; C3-C5-Si6-C7 -44°", "delta_e_kj_per_mol": 6.2}